Proton affinities (calculated, isolated molecules, 298.15 K, ±2 kJ/mol)

**CCC(O)C(=O)OCC(=O)OC**

ion formed,atom,proton affinity (kJ/mol)
CCC(O)C(=[OH+])OCC(=O)OC,O,854
CCC(O)C(=O)OCC(=[OH+])OC,O,849
CCC(O)C(=O)[OH+]CC(=O)OC,O,786

**CCC(O)C(=O)OCC(C)(C)C**

ion formed,atom,proton affinity (kJ/mol)
CCC(O)C(=[OH+])OCC(C)(C)C,O,863
CCC(O)C(=O)[OH+]CC(C)(C)C,O,791

**CCC(O)C(=O)OCC(C)C**

ion formed,atom,proton affinity (kJ/mol)
CCC(O)C(=[OH+])OCC(C)C,O,861
CCC(O)C(=O)[OH+]CC(C)C,O,792

**CCC(O)C(=O)OCC(F)(F)F**

ion formed,atom,proton affinity (kJ/mol)
CCC(O)C(=[OH+])OCC(F)(F)F,O,816
CCC([OH2+])C(=O)OCC(F)(F)F,O,791
CCC(O)C(=O)[OH+]CC(F)(F)F,O,741

**CCC(O)C(=O)OCC(N)=O**

ion formed,atom,proton affinity (kJ/mol)
CCC(O)C(=O)OCC(N)=[OH+],O,871
CCC(O)C(=[OH+])OCC(N)=O,O,860

**CCC(O)C(=O)OCC1CC1**

ion formed,atom,proton affinity (kJ/mol)
CCC(O)C(=[OH+])OCC1CC1,O,862
CCC(O)C(=O)[OH+]CC1CC1,O,793

**CCC(O)C(=O)OCCN**

ion formed,atom,proton affinity (kJ/mol)
CCC(O)C(=O)OCC[NH3+],N,929

**CCC(O)C(=O)OCCc1ccccc1**

ion formed,atom,proton affinity (kJ/mol)
CCC(O)C(=[OH+])OCCc1ccccc1,O,862
CCC([OH2+])C(=O)OCCc1ccccc1,O,828
CCC(O)C(=O)[OH+]CCc1ccccc1,O,805